Vibrations, calculated (gas phase, harmonic):

**C[C@H](CCCO)C(F)(F)F, C6H11F3O**

Vibrational wavenumbers, cm⁻¹: 31, 63, 84, 111, 170, 210, 246, 262, 280, 291, 334, 412, 447, 509, 573, 587, 668, 778, 812, 890, 921, 946, 1023, 1038, 1087, 1103, 1142, 1149, 1170, 1214, 1228, 1253, 1292, 1306, 1332, 1341, 1370, 1402, 1422, 1429, 1458, 1484, 1506, 1512, 1520, 1530, 3003, 3032, 3047, 3048, 3052, 3056, 3087, 3110, 3135, 3144, 3863
Zero-point energy: 108.0 kcal/mol
Entropy at 298.15 K (vibrations below 60 cm^-1 counted as 60): 437.9 J/(mol K)
Rotational constants (GHz): 2.456, 0.613, 0.578

**C[C@H](CCCO)C1CC1, C8H16O**

Vibrational wavenumbers, cm⁻¹: 42, 64, 110, 117, 164, 212, 242, 260, 288, 298, 377, 448, 467, 526, 752, 776, 827, 832, 868, 915, 918, 948, 975, 999, 1027, 1048, 1072, 1074, 1107, 1136, 1138, 1157, 1188, 1202, 1224, 1236, 1247, 1293, 1325, 1337, 1369, 1390, 1406, 1412, 1424, 1433, 1473, 1479, 1494, 1505, 1509, 1515, 1520, 2996, 3004, 3006, 3030, 3033, 3045, 3084, 3103, 3103, 3119, 3138, 3138, 3144, 3224, 3237, 3855
Zero-point energy: 143.6 kcal/mol
Entropy at 298.15 K (vibrations below 60 cm^-1 counted as 60): 427.6 J/(mol K)
Rotational constants (GHz): 2.898, 0.739, 0.620

**C[C@H](CCCO)Cc1ccccc1, C12H18O**

Vibrational wavenumbers, cm⁻¹: 24, 50, 59, 94, 117, 170, 197, 239, 252, 260, 294, 329, 356, 392, 413, 454, 507, 560, 599, 628, 713, 751, 759, 818, 828, 861, 885, 901, 931, 940, 973, 988, 1005, 1016, 1019, 1038, 1050, 1080, 1102, 1117, 1137, 1168, 1174, 1185, 1200, 1229, 1234, 1248, 1309, 1326, 1333, 1336, 1361, 1376, 1383, 1389, 1407, 1420, 1430, 1481, 1486, 1493, 1498, 1505, 1511, 1518, 1533, 1631, 1653, 3003, 3012, 3025, 3030, 3033, 3040, 3054, 3079, 3090, 3102, 3106, 3108, 3166, 3175, 3186, 3194, 3207, 3834
Zero-point energy: 173.2 kcal/mol
Entropy at 298.15 K (vibrations below 60 cm^-1 counted as 60): 480.4 J/(mol K)
Rotational constants (GHz): 1.001, 0.590, 0.411

**C[C@H](CCCO)S(C)(=O)=O, C6H14O3S**

Vibrational wavenumbers, cm⁻¹: 51, 63, 107, 162, 186, 214, 222, 243, 280, 285, 331, 339, 364, 453, 475, 508, 548, 624, 702, 776, 824, 860, 909, 928, 968, 974, 1010, 1060, 1083, 1118, 1127, 1136, 1166, 1214, 1261, 1292, 1306, 1341, 1352, 1358, 1384, 1399, 1414, 1420, 1442, 1462, 1466, 1483, 1496, 1506, 1510, 1511, 3018, 3027, 3045, 3045, 3064, 3075, 3080, 3090, 3093, 3121, 3134, 3167, 3182, 3731
Zero-point energy: 129.5 kcal/mol
Entropy at 298.15 K (vibrations below 60 cm^-1 counted as 60): 443.2 J/(mol K)
Rotational constants (GHz): 1.704, 0.853, 0.718

**C[C@H](CCCO)[N+](=O)[O-], C5H11NO3**

Vibrational wavenumbers, cm⁻¹: 53, 97, 117, 151, 205, 226, 270, 299, 342, 374, 450, 506, 538, 645, 736, 815, 862, 895, 914, 930, 1017, 1040, 1105, 1125, 1152, 1163, 1195, 1275, 1298, 1338, 1367, 1387, 1391, 1404, 1413, 1426, 1442, 1481, 1494, 1497, 1510, 1523, 1608, 3016, 3032, 3040, 3056, 3072, 3086, 3091, 3135, 3144, 3164, 3789
Zero-point energy: 106.8 kcal/mol
Entropy at 298.15 K (vibrations below 60 cm^-1 counted as 60): 405.2 J/(mol K)
Rotational constants (GHz): 2.328, 1.196, 1.047

**C[C@H](CCCc1ccccc1)C(=O)OO, C12H16O3**

Vibrational wavenumbers, cm⁻¹: 15, 24, 28, 44, 81, 145, 172, 180, 215, 223, 250, 298, 328, 356, 398, 410, 430, 490, 499, 509, 578, 629, 670, 710, 749, 763, 779, 826, 858, 868, 899, 914, 928, 962, 980, 986, 1004, 1019, 1019, 1050, 1070, 1084, 1115, 1120, 1148, 1170, 1175, 1199, 1206, 1233, 1249, 1303, 1324, 1335, 1357, 1364, 1378, 1407, 1412, 1419, 1485, 1488, 1495, 1498, 1499, 1504, 1512, 1534, 1633, 1655, 1790, 3022, 3033, 3035, 3046, 3062, 3068, 3082, 3091, 3126, 3134, 3167, 3168, 3186, 3195, 3208, 3507
Zero-point energy: 163.8 kcal/mol
Entropy at 298.15 K (vibrations below 60 cm^-1 counted as 60): 512.8 J/(mol K)
Rotational constants (GHz): 0.934, 0.315, 0.292